Acidities of O=[N+]([O-])COC[N+](=O)[O-] (calculated, gas phase, 298.15 K, machine-learned potential, ±2 kJ/mol):

| ion formed | atom | deprotonation enthalpy (kJ/mol) |
| --- | --- | --- |
| O=[N+]([O-])[CH-]OC[N+](=O)[O-] | C | 1438.9 |